# Deprotonation enthalpies (calculated, isolated molecules, 298.15 K, machine-learned potential, ±2 kJ/mol)

## OB(O)c1ccc(Cl)cc1

ion formed: atom; deprotonation enthalpy (kJ/mol)
[O-]B(O)c1ccc(Cl)cc1: O; 1456

## CC(=O)Oc1cccc(C#N)c1Br

[CH2-]C(=O)Oc1cccc(C#N)c1Br: C; 1485

## CCNc1cccc(S)c1

CCNc1cccc([S-])c1: S; 1430
CC[N-]c1cccc(S)c1: N; 1502